Acidities of COOCC(=O)O (computed, isolated molecules, 298.15 K, machine-learned potential, ±0.4 kcal/mol)

ion formed: atom | deprotonation enthalpy (kcal/mol)
- COOCC(=O)[O-]: O | 338.7